Acidities, calculated (gas phase, 298.15 K, machine-learned potential, ±0.4 kcal/mol):

**CC(CN)[N+](=O)[O-]**

ion formed: atom | deprotonation enthalpy (kcal/mol)
C[C-](CN)[N+](=O)[O-]: C | 352.8
CC(C[NH-])[N+](=O)[O-]: N | 378.4

**C=CC1CNC(CC)C1**

C=CC1C[N-]C(CC)C1: N | 383.5

**OC(O)CF**

[O-]C(O)CF: O | 357.8

**COC(O)CNC(C)=O**

COC(O)C[N-]C(C)=O: N | 349.8
COC([O-])CNC(C)=O: O | 356.8
[CH2-]C(=O)NCC(O)OC: C | 364.8

**CC(O)CF**

CC([O-])CF: O | 370.0

**C=NOC(=O)CBr**

C=NOC(=O)[CH-]Br: C | 355.1

**CCCC=CS(C)=O**

[CH2-]S(=O)C=CCCC: C | 373.4